Electron affinities of radicals (calculated, isolated molecules, 298.15 K, machine-learned potential, ±0.02 eV)

radical: anion | electron affinity (eV)
[C]#CC(CCS)CSC: [C-]#CC(CCS)CSC | 3.425
C#CC(CC[S])CSC: C#CC(CC[S-])CSC | 2.373
[C]#CC(CF)CC[N+](=O)[O-]: [C-]#CC(CF)CC[N+](=O)[O-] | 3.658
[C]#CC(CO)CCCl: [C-]#CC(CO)CCCl | 3.503
C#CC(C[O])CCCl: C#CC(C[O-])CCCl | 2.413